## Conformers of CC(C)[C@@]1([Si](C)(C)C)CCN[C@@](CO)(C(=O)OCCN)C1 (calculated, isolated molecules, atoms numbered as in the SMILES, hydrogens last, from a machine-learned potential, ±0.4 kJ/mol)

conformer: shape | relative energy (kJ/mol)
1: C1-C2-C4-Si5 49°; C2-C4-Si5-C6 164°; N11-C12-C13-O14 -53°; C12-C13-O14-H45 40°; N11-C12-C15-O16 -8°; C2 on C4 axial; Si5 on C4 equatorial; C13 on C12 equatorial; C15 on C12 axial; hydrogen bond O14-H···N11 2.14 Å | 0.00
2: C1-C2-C4-Si5 50°; C2-C4-Si5-C6 45°; N11-C12-C13-O14 -173°; C12-C13-O14-H45 -46°; N11-C12-C15-O16 179°; C2 on C4 axial; Si5 on C4 equatorial; C13 on C12 equatorial; C15 on C12 axial; hydrogen bond O14-H···O16 2.04 Å | 7.21
3: C1-C2-C4-Si5 -76°; C2-C4-Si5-C6 46°; N11-C12-C13-O14 56°; C12-C13-O14-H45 -42°; N11-C12-C15-O16 22°; hydrogen bond O14-H···N11 2.18 Å | 13.67
4: C1-C2-C4-Si5 49°; C2-C4-Si5-C6 -78°; N11-C12-C13-O14 53°; C12-C13-O14-H45 -39°; N11-C12-C15-O16 19°; hydrogen bond N11-H···O16 2.13 Å; hydrogen bond O14-H···N11 2.15 Å | 20.50
5: C1-C2-C4-Si5 -157°; C2-C4-Si5-C6 -73°; N11-C12-C13-O14 -53°; C12-C13-O14-H45 39°; N11-C12-C15-O16 168°; C2 on C4 axial; Si5 on C4 equatorial; C13 on C12 equatorial; C15 on C12 axial; hydrogen bond O14-H···N11 2.15 Å | 23.69